Isomers, calculated (isolated molecules, 298.15 K)

**C11H12F4N4O3S (±0.3 kcal/mol)**

isomer: relative enthalpy (kcal/mol)
- C=C[C@]1(C(=O)Oc2ncn[nH]2)N[C@](F)(OC)[C@@H](CC(F)(F)F)S1: 3.4
- C=C[C@]1(C(=O)Oc2ncn[nH]2)N[C@@](F)(OC)[C@@H](CC(F)(F)F)S1: 1.0
- C=C[C@]1(C(=O)Oc2ncn[nH]2)N[C@](F)(OC)[C@H](CC(F)(F)F)S1: 2.2
- C=C[C@]1(C(=O)Oc2ncn[nH]2)N[C@@](F)(OC)[C@H](CC(F)(F)F)S1: 0.0

**C7H12N4O2 (±0.6 kcal/mol)**

- CN(C(=O)c1nnon1)C(C)(C)C: 6.9
- C[C@H](COC/C=N\O)c1nc[nH]n1: 0.0

**C12H20ClNS (±0.7 kcal/mol)**

- CC(C)(C)[C@H]1C[C@H]2CC[C@H](Cl)[C@]23S[C@@H]3N1: 0.0
- C#C[C@H]1CC[C@](Cl)(SC)C[C@]1(CC)NC: 37.9

**C7H9BrF3N3OS2 (±0.3 kcal/mol)**

- C[C@](N)(SCO)[C@H](Br)c1nsnc1C(F)(F)F: 0.0
- C[C@](N)(SCO)[C@@H](Br)c1nsnc1C(F)(F)F: 3.0

**C12H22FNO (±0.2 kcal/mol)**

- CO[C@]12CCNCCC[C@@H]1C[C@H](F)CC2: 0.8
- CO[C@]12CCNCCC[C@H]1C[C@@H](F)CC2: 2.8
- CO[C@]12CCNCCC[C@H]1C[C@H](F)CC2: 0.0
- CO[C@]12CCNCCC[C@@H]1C[C@@H](F)CC2: 0.3

**C15H16O (±0.3 kcal/mol)**

- C=C/C=C/C=C\C=C\c1ccc(OC)cc1: 1.4
- C=C/C=C/C=C/C=C/c1ccc(OC)cc1: 0.0
- C=C/C=C/C=C/C=C\c1ccc(OC)cc1: 2.5
- C=C/C=C/C=C\C=C/c1ccc(OC)cc1: 4.1

**C9H17BO3 (±0.2 kcal/mol)**

- CC(=O)C[C@@H]1CC[C@@H](B(O)O)CC1: 0.0
- CC(=O)C[C@@H]1CC[C@H](B(O)O)CC1: 1.0

**C7H10N2O2 (±0.5 kcal/mol)**

- CC(=O)N[C@H]1OCC[C@@H]1C#N: 9.2
- COc1ncncc1CCO: 17.1
- CC(=O)c1cc(N(C)C)on1: 47.3
- CC(C)c1cc(C(N)=O)on1: 22.4
- CC(=O)c1cc(N(C)C)no1: 49.0
- CCc1nc(NC(C)=O)co1: 0.0
- CCc1coc(NC(C)=O)n1: 2.5
- CC(C)c1cc(C(N)=O)no1: 20.9